# Conformers of C[C@@H]1[C@@H](NCc2ccccc2CN)C[C@@H]1O, calculated (gas phase, atoms numbered as in the SMILES, hydrogens last, machine-learned potential, ±0.4 kJ/mol)

conformer: shape, energy above the lowest (kJ/mol)
1: C2-C3-N4-C5 -174°; C3-N4-C5-C6 -62°; N4-C5-C6-C7 103°; C10-C11-C12-N13 -99°; C11-C12-N13-H31 175°; hydrogen bond N4-H···N13 2.23 Å, 0.0
2: C2-C3-N4-C5 -91°; C3-N4-C5-C6 70°; N4-C5-C6-C7 -106°; C10-C11-C12-N13 96°; C11-C12-N13-H31 58°; hydrogen bond N13-H···N4 2.25 Å, 1.2
3: C2-C3-N4-C5 -172°; C3-N4-C5-C6 -69°; N4-C5-C6-C7 107°; C10-C11-C12-N13 -97°; C11-C12-N13-H31 58°; hydrogen bond N13-H···N4 2.24 Å, 2.7
4: C2-C3-N4-C5 -64°; C3-N4-C5-C6 180°; N4-C5-C6-C7 -105°; C10-C11-C12-N13 96°; C11-C12-N13-H31 57°; hydrogen bond N13-H···N4 2.27 Å, 6.8
5: C2-C3-N4-C5 -71°; C3-N4-C5-C6 175°; N4-C5-C6-C7 98°; C10-C11-C12-N13 -99°; C11-C12-N13-H31 174°; hydrogen bond N4-H···N13 2.22 Å, 7.0